# Computed isomers (gas phase, 298.15 K)

## C3H9ClOSi (±1.2 kJ/mol)

| isomer | enthalpy above the lowest of these (kJ/mol) |
| --- | --- |
| C[SiH2]OCCCl | 0 |
| O[C@H](C[SiH3])CCl | 119 |
| O[C@H](Cl)CC[SiH3] | 116 |
| OC[C@H]([SiH3])CCl | 141 |

## C7H11F3OS2 (±2 kJ/mol)

| isomer | enthalpy above the lowest of these (kJ/mol) |
| --- | --- |
| FC(F)(F)O[C@H]1CCCCSCS1 | 18 |
| CC[C@@H]1CS[C@H](OC(F)(F)F)SC1 | 0 |
| FC(F)(F)OCSSCC1CCC1 | 68 |

## C15H30N2O3S (±1.3 kJ/mol)

| isomer | enthalpy above the lowest of these (kJ/mol) |
| --- | --- |
| CC(C)[C@H]1C[C@H]2CCN[C@@H](CO)[C@H]2CC[C@@H](S(N)(=O)=O)C1 | 0 |
| CC(C)[C@H]1C[C@H]2CCN[C@H](CO)[C@H]2CC[C@@H](S(N)(=O)=O)C1 | 6 |
| CC(C)[C@H]1C[C@H]2CCN[C@@H](CO)[C@H]2CC[C@H](S(N)(=O)=O)C1 | 0 |
| CC(C)[C@H]1C[C@H]2CCN[C@H](CO)[C@@H]2CC[C@@H](S(N)(=O)=O)C1 | 3 |

## C8H11ClO (±0.8 kJ/mol)

| isomer | enthalpy above the lowest of these (kJ/mol) |
| --- | --- |
| OCC/C=C/C=C/C=C\Cl | 2 |
| OCC/C=C/C=C\C=C\Cl | 10 |
| OCC/C=C/C=C\C=C/Cl | 4 |
| OCC/C=C/C=C/C=C/Cl | 0 |